Calculated enthalpies of isomers (isolated molecules, 298.15 K):

**C9H10O3S (±0.02 eV)**

isomer: enthalpy above the lowest of these (eV)
C=CCOC(=O)OCc1cccs1: 0.875
O=C(Cc1cccs1)[C@H](O)[C@H]1CO1: 1.774
COc1cc(S)ccc1OC(C)=O: 0.457
CS(=O)(=O)CC(=O)c1ccccc1: 0.484
CSCOC(=O)c1cccc(O)c1: 0.000
O=C(O)CSCOc1ccccc1: 0.190
O=C(CCO)CC(=O)c1cccs1: 0.520
O=C(O)C/C=C/OCc1cccs1: 0.845

**C18H19N3O2S (±0.015 eV)**

O=[N+]([O-])c1ccccc1S[C@H]1CCCC[C@H]1/N=N/c1ccccc1: 0.092
O=[N+]([O-])c1ccccc1S[C@H]1CCCC[C@@H]1/N=N/c1ccccc1: 0.000

**C13H22OS (±0.011 eV)**

C1C[C@H]2CCOC[C@]23CCSCC[C@@H]3C1: 0.088
C1C[C@H]2CCOC[C@]23CCSCC[C@H]3C1: 0.000
C1C[C@H]2CCOC[C@@]23CCSCC[C@H]3C1: 0.054
C1C[C@H]2CCOC[C@@]23CCSCC[C@@H]3C1: 0.210